Calculated electron affinities of radicals (isolated molecules, 298.15 K, machine-learned potential, ±0.5 kcal/mol):

| radical | anion | electron affinity (kcal/mol) |
| --- | --- | --- |
| [CH2]C(=O)C=C(O)B(O)O | [CH2-]C(=O)C=C(O)B(O)O | 51.8 |
| CC#C[CH]C(=O)C=CO | CC#C[CH-]C(=O)C=CO | 52.5 |
| CC(=O)C(O)=CC(=O)C[CH]C(=O)O | CC(=O)C(O)=CC(=O)C[CH-]C(=O)O | 57.6 |
| CC(=O)C(O)=CC(=O)[CH]C(C)(C)C | CC(=O)C(O)=CC(=O)[CH-]C(C)(C)C | 60.8 |
| CC(=O)C(O)=CC(=O)[CH]CC(=O)O | CC(=O)C(O)=CC(=O)[CH-]CC(=O)O | 63.4 |
| CC(=O)C=C([NH])O | CC(=O)C=C([NH-])O | 63.9 |
| CC(=O)C=C(N)[O] | CC(=O)C=C(N)[O-] | 64.0 |
| [CH2]C(=O)C(O)=CC(C)=O | [CH2-]C(=O)C(O)=CC(C)=O | 64.0 |
| [CH2]C(=O)C(O)=CC(=O)CC(C)(C)C | [CH2-]C(=O)C(O)=CC(=O)CC(C)(C)C | 64.6 |
| CC(=O)C(O)=CC(=O)[CH]c1ccco1 | CC(=O)C(O)=CC(=O)[CH-]c1ccco1 | 64.6 |
| CC(=O)C=C([O])C1CC1 | CC(=O)C=C([O-])C1CC1 | 65.0 |
| CC(=O)C=C([O])C1CCC1 | CC(=O)C=C([O-])C1CCC1 | 66.0 |
| CC#CCC(=O)C=C[O] | CC#CCC(=O)C=C[O-] | 67.9 |
| CC(=O)C=C([O])B(O)O | CC(=O)C=C([O-])B(O)O | 71.8 |
| CC(=O)C=C([O])C(C)=O | CC(=O)C=C([O-])C(C)=O | 73.4 |
| CC(=O)C([O])=CC(=O)CC(C)(C)C | CC(=O)C([O-])=CC(=O)CC(C)(C)C | 74.6 |
| CC(=O)C=C([O])C(F)F | CC(=O)C=C([O-])C(F)F | 75.3 |
| CC(=O)C([O])=CC(=O)Cc1ccco1 | CC(=O)C([O-])=CC(=O)Cc1ccco1 | 77.4 |
| CC(=O)C=C([O])C(F)(F)F | CC(=O)C=C([O-])C(F)(F)F | 80.8 |
| CC(=O)C=C([O])C#N | CC(=O)C=C([O-])C#N | 82.2 |
| CC(=O)C([O])=CC(=O)CCC(=O)O | CC(=O)C([O-])=CC(=O)CCC(=O)O | 87.4 |
| CC(=O)C=C(O)B([O])O | CC(=O)C=C(O)B([O-])O | 89.6 |